# Computed bonds broken and formed (isolated molecules, 298.15 K, bond dissociation enthalpies in kcal/mol, ±0.5 kcal/mol)

C#CC1CCCC(S)O1 + hydrogen, [H][H] → acetylene, C#C + SC1CCCCO1: ΔH -5.8 kcal/mol
  broken: C-C in C#CC1CCCC(S)O1 120.2, H-H in hydrogen, [H][H] 104.1
  formed: C-H in acetylene, C#C 133.2, C-H in SC1CCCCO1 96.9